# Bonds broken and formed, calculated (isolated molecules, 298.15 K, bond dissociation enthalpies in kcal/mol, ±0.6 kcal/mol)

N#CCCc1ccc([N+](=O)[O-])cc1 + C → CCCc1ccc([N+](=O)[O-])cc1 + C#N: ΔH 8.6 kcal/mol
  broken: C-C in N#CCCc1ccc([N+](=O)[O-])cc1 120.5, C-H in C 104.7
  formed: C-C in CCCc1ccc([N+](=O)[O-])cc1 90.3, C-H in C#N 126.3

C#CC(CBr)C(=O)NCC(N)=O + OO → C#CC(CBr)C(=O)NCC(=O)O + NO: ΔH -22.6 kcal/mol
  broken: C-N in C#CC(CBr)C(=O)NCC(N)=O 101.9, O-O in OO 50.1
  formed: C-O in C#CC(CBr)C(=O)NCC(=O)O 111.0, N-O in NO 63.6